Reaction enthalpies from bond strengths (computed, isolated molecules, 298.15 K, bond dissociation enthalpies in kJ/mol, from a machine-learned potential, ±2 kJ/mol):

NCc1ccc(N)cc1 + ClCl → NCc1ccc(N)c(Cl)c1 + Cl
Broken: C-H in NCc1ccc(N)cc1 472.7, Cl-Cl in ClCl 242.0
Formed: C-Cl in NCc1ccc(N)c(Cl)c1 412.5, H-Cl in Cl 431.1
ΔH = 714.7 - 843.6 = -128.9 kJ/mol

CC(O)(C#N)CC(=O)O + BrBr → Br + N#CC(O)(CBr)CC(=O)O
Broken: H-C in CC(O)(C#N)CC(=O)O 437.3, Br-Br in BrBr 192.5
Formed: H-Br in Br 364.7, C-Br in N#CC(O)(CBr)CC(=O)O 296.7
ΔH = 629.8 - 661.4 = -31.6 kJ/mol